# Conformers, computed (isolated molecules, atoms numbered as in the SMILES, hydrogens last, ±0.4 kJ/mol)

## COC(=O)[C@@H]1O[C@@H]2SCC[C@@H](C(=O)N[C@]34CCC[C@H]3CC4)[C@H]21

| conformer | shape | energy above the lowest (kJ/mol) |
| --- | --- | --- |
| 1 | C1-O2-C3-O4 1°; O2-C3-C5-O6 1°; C10-C11-C12-O13 15°; C11-C12-N14-C15 -175°; C12-N14-C15-C16 66°; O6 on C7 equatorial; C12 on C11 axial; C5 on C22 equatorial | 0.0 |
| 2 | C1-O2-C3-O4 0°; O2-C3-C5-O6 -1°; C10-C11-C12-O13 19°; C11-C12-N14-C15 -173°; C12-N14-C15-C16 67°; O6 on C7 equatorial; C12 on C11 axial; C5 on C22 equatorial | 0.0 |
| 3 | C1-O2-C3-O4 0°; O2-C3-C5-O6 -180°; C10-C11-C12-O13 17°; C11-C12-N14-C15 -174°; C12-N14-C15-C16 67°; O6 on C7 equatorial; C12 on C11 axial; C5 on C22 equatorial | 4.1 |
| 4 | C1-O2-C3-O4 0°; O2-C3-C5-O6 -12°; C10-C11-C12-O13 15°; C11-C12-N14-C15 -172°; C12-N14-C15-C16 65° | 4.5 |
| 5 | C1-O2-C3-O4 0°; O2-C3-C5-O6 -14°; C10-C11-C12-O13 104°; C11-C12-N14-C15 180°; C12-N14-C15-C16 175°; O6 on C7 equatorial; C12 on C11 axial; C5 on C22 equatorial | 9.0 |

## COC(=O)[C@@H]1O[C@@H]2SCC[C@H](C(=O)N[C@@]34CCC[C@@H]3CC4)[C@H]21

| conformer | shape | energy above the lowest (kJ/mol) |
| --- | --- | --- |
| 1 | C1-O2-C3-O4 -2°; O2-C3-C5-O6 -49°; C10-C11-C12-O13 59°; C11-C12-N14-C15 -179°; C12-N14-C15-C16 -175°; O6 on C7 equatorial; C12 on C11 equatorial; C5 on C22 equatorial; hydrogen bond N14-H···O4 2.00 Å | 0.0 |
| 2 | C1-O2-C3-O4 0°; O2-C3-C5-O6 -12°; C10-C11-C12-O13 21°; C11-C12-N14-C15 -179°; C12-N14-C15-C16 -68°; hydrogen bond N14-H···O4 1.99 Å | 8.4 |
| 3 | C1-O2-C3-O4 0°; O2-C3-C5-O6 -17°; C10-C11-C12-O13 19°; C11-C12-N14-C15 178°; C12-N14-C15-C16 71°; hydrogen bond N14-H···O4 1.99 Å | 11.5 |
| 4 | C1-O2-C3-O4 0°; O2-C3-C5-O6 20°; C10-C11-C12-O13 -54°; C11-C12-N14-C15 174°; C12-N14-C15-C16 -67°; O6 on C7 equatorial; C12 on C11 equatorial; C5 on C22 equatorial | 12.7 |

## COC(=O)[C@H]1OC[C@@H](CCC[C@@H]2CCCc3ccccc32)CO1

| conformer | shape | energy above the lowest (kJ/mol) |
| --- | --- | --- |
| 1 | C1-O2-C3-O4 0°; O2-C3-C5-O6 46°; C7-C8-C9-C10 -67°; C8-C9-C10-C11 -176°; C9-C10-C11-C12 -58°; C3 on C5 axial; C9 on C8 equatorial | 0.0 |
| 2 | C1-O2-C3-O4 1°; O2-C3-C5-O6 71°; C7-C8-C9-C10 -58°; C8-C9-C10-C11 -60°; C9-C10-C11-C12 179°; C3 on C5 axial; C9 on C8 equatorial | 2.5 |
| 3 | C1-O2-C3-O4 0°; O2-C3-C5-O6 49°; C7-C8-C9-C10 178°; C8-C9-C10-C11 61°; C9-C10-C11-C12 -177°; C3 on C5 axial; C9 on C8 equatorial | 10.1 |
| 4 | C1-O2-C3-O4 -1°; O2-C3-C5-O6 170°; C7-C8-C9-C10 -174°; C8-C9-C10-C11 180°; C9-C10-C11-C12 -61°; C3 on C5 axial; C9 on C8 equatorial | 10.1 |

## COC(=O)[C@@H]1OC[C@@H]1C(F)(F)F

| conformer | shape | energy above the lowest (kJ/mol) |
| --- | --- | --- |
| 1 | C1-O2-C3-O4 4°; O2-C3-C5-O6 -175°; C7-C8-C9-F10 65° | 0.0 |
| 2 | C1-O2-C3-O4 -2°; O2-C3-C5-O6 10°; C7-C8-C9-F10 -53° | 1.0 |

## COC(=O)[C@@H]1OC[C@@H]2S[C@](C(=O)OC)(C(F)(F)F)C[C@@H]2O1

| conformer | shape | energy above the lowest (kJ/mol) |
| --- | --- | --- |
| 1 | C1-O2-C3-O4 2°; O2-C3-C5-O6 -155°; S9-C10-C11-O12 90°; C10-C11-O13-C14 177°; S9-C10-C15-F16 -69° | 0.0 |
| 2 | C1-O2-C3-O4 3°; O2-C3-C5-O6 -153°; S9-C10-C11-O12 112°; C10-C11-O13-C14 178°; S9-C10-C15-F16 -72° | 4.3 |
| 3 | C1-O2-C3-O4 3°; O2-C3-C5-O6 -154°; S9-C10-C11-O12 -99°; C10-C11-O13-C14 -176°; S9-C10-C15-F16 176° | 6.6 |
| 4 | C1-O2-C3-O4 3°; O2-C3-C5-O6 -171°; S9-C10-C11-O12 -52°; C10-C11-O13-C14 178°; S9-C10-C15-F16 169°; C3 on C5 equatorial; S9 on C8 axial; C19 on C20 equatorial | 12.9 |

## COC(=O)[C@@H]1OCC[C@@H](C(=O)[C@@H]2C[C@H]3C[C@@H](P(C)C)[C@@H]3CN2)S1

| conformer | shape | energy above the lowest (kJ/mol) |
| --- | --- | --- |
| 1 | C1-O2-C3-O4 -1°; O2-C3-C5-O6 51°; C8-C9-C10-O11 4°; C9-C10-C12-C13 173°; C15-C16-P17-C18 -177°; C3 on C5 axial; C10 on C9 equatorial; C10 on C12 axial; C15 on C14 equatorial; C16 on C20 equatorial | 0.0 |
| 2 | C1-O2-C3-O4 4°; O2-C3-C5-O6 -146°; C8-C9-C10-O11 39°; C9-C10-C12-C13 -52°; C15-C16-P17-C18 -77° | 4.0 |
| 3 | C1-O2-C3-O4 -1°; O2-C3-C5-O6 45°; C8-C9-C10-O11 38°; C9-C10-C12-C13 -52°; C15-C16-P17-C18 46° | 8.6 |
| 4 | C1-O2-C3-O4 1°; O2-C3-C5-O6 -172°; C8-C9-C10-O11 -10°; C9-C10-C12-C13 167°; C15-C16-P17-C18 170° | 13.1 |
| 5 | C1-O2-C3-O4 0°; O2-C3-C5-O6 4°; C8-C9-C10-O11 127°; C9-C10-C12-C13 -42°; C15-C16-P17-C18 45° | 20.5 |